Calculated positions (Å) and forces (meV/Å, ±9), distorted molecules. Atoms in the order of the SMILES, hydrogens last

# CN(C)[C@@H](c1ccccc1)[S@@](C)=O

Energy above the relaxed shape: 2509 meV

atom x y z Fx Fy Fz
C1 -0.383 -2.214 -1.317 1516 3282 8769
N2 -1.139 -0.954 -1.090 -1676 -1921 -3837
C3 -2.557 -1.327 -1.347 722 -753 821
C4 -0.906 -0.241 0.101 1503 -28 -992
C5 0.535 0.111 0.160 4115 -245 3048
C6 1.294 0.820 -0.818 -5360 -2084 315
C7 2.563 1.163 -0.639 4057 1176 -404
C8 3.341 0.853 0.487 -5862 -1770 735
C9 2.618 0.169 1.552 1124 1088 -2699
C10 1.330 -0.238 1.408 -2894 1501 -3615
S11 -1.875 1.320 0.010 -4911 -6265 7709
C12 -1.333 1.919 1.617 -6 2320 -1069
O13 -1.504 2.199 -0.942 3569 6051 -6966
H14 0.662 -1.938 -1.162 88 -322 -219
H15 -0.617 -2.907 -0.400 263 583 -1591
H16 -0.475 -2.684 -2.152 -1272 -2368 -5297
H17 -2.627 -1.938 -2.271 163 459 656
H18 -2.932 -1.945 -0.473 55 506 -800
H19 -3.149 -0.448 -1.466 -583 466 6
H20 -1.251 -0.845 0.937 -114 328 925
H21 0.704 0.997 -1.719 660 401 -20
H22 3.010 1.700 -1.485 131 -169 482
H23 4.295 1.119 0.628 3304 988 244
H24 3.128 -0.044 2.421 1027 -459 1810
H25 0.717 -0.671 2.152 2 -639 1023
H26 -1.973 2.832 1.840 1099 -843 -558
H27 -1.566 1.255 2.387 -94 -1443 1088
H28 -0.250 2.129 1.517 -628 161 434

# CC(=O)NC(=S)CCO

Energy above the relaxed shape: 512 meV

atom x y z Fx Fy Fz
C1 1.298 -1.152 2.744 -600 -520 -563
C2 0.457 -1.066 1.431 6285 8247 5215
O3 -0.131 -1.884 0.964 -5037 -6833 -4073
N4 0.601 0.295 0.942 -793 -809 -779
C5 0.044 0.832 -0.196 250 90 333
S6 0.342 2.416 -0.517 -19 116 -87
C7 -0.796 -0.067 -1.055 25 -18 11
C8 -1.382 0.599 -2.287 9 -37 -35
O9 -0.406 0.929 -3.253 -17 -12 13
H10 0.947 -0.449 3.499 -106 -2 -142
H11 2.353 -0.955 2.562 -57 -2 -155
H12 1.174 -2.167 3.106 116 -34 188
H13 1.158 0.957 1.462 4 -219 113
H14 -0.187 -0.924 -1.350 -3 10 -50
H15 -1.592 -0.480 -0.433 -53 12 -14
H16 -2.056 -0.109 -2.766 -1 5 -6
H17 -1.961 1.478 -1.998 -5 9 14
H18 0.086 1.675 -2.896 0 -2 21

# CC#C[C@@H](Cl)CCN

Energy above the relaxed shape: 1341 meV

atom x y z Fx Fy Fz
C1 -0.222 -0.346 -3.896 -4673 3672 1892
C2 -0.086 -0.420 -2.472 1446 -384 2442
C3 0.194 -0.502 -1.282 -481 220 -560
C4 0.426 -0.595 0.196 -1162 -648 -1912
Cl5 2.014 -1.300 0.441 925 -351 328
C6 0.284 0.721 0.898 -2755 1131 -4475
C7 0.267 0.605 2.305 -581 987 4449
N8 -0.914 -0.102 2.867 6028 -4231 1359
H9 -1.285 -0.529 -4.115 237 -278 -150
H10 -0.121 0.672 -4.253 377 330 107
H11 0.312 -0.918 -4.472 3225 -3461 -2632
H12 -0.293 -1.307 0.596 53 -13 128
H13 -0.767 1.154 0.466 2350 -777 1082
H14 1.067 1.355 0.495 50 374 279
H15 1.230 0.199 2.645 -568 -564 131
H16 0.251 1.587 2.785 329 396 -387
H17 -1.728 0.321 2.836 -4452 2964 -349
H18 -0.725 -0.435 3.849 -346 633 -1733